Geometry and vibrations of CCO[C@@H]1CCC[C@@H](C(=O)Nc2nc(C(=O)OC)co2)[C@@H]2C[C@H]21, C16H22N2O5, computed (gas phase, Å, at the energy minimum)

Harmonic vibrations (cm^-1): 16, 21, 36, 38, 53, 56, 80, 89, 116, 126, 131, 154, 160, 190, 210, 235, 247, 259, 275, 313, 324, 343, 345, 354, 365, 389, 402, 455, 458, 471, 515, 530, 570, 582, 614, 645, 715, 739, 768, 779, 801, 810, 818, 824, 832, 842, 891, 900, 902, 926, 947, 961, 976, 996, 1018, 1032, 1045, 1048, 1064, 1080, 1091, 1104, 1127, 1132, 1145, 1151, 1158, 1170, 1186, 1192, 1206, 1213, 1221, 1234, 1248, 1256, 1262, 1276, 1311, 1312, 1326, 1335, 1358, 1362, 1378, 1382, 1384, 1395, 1404, 1420, 1426, 1454, 1480, 1480, 1495, 1496, 1497, 1497, 1502, 1507, 1511, 1518, 1533, 1630, 1675, 1769, 1781, 2991, 3016, 3033, 3038, 3040, 3043, 3067, 3074, 3084, 3092, 3093, 3107, 3119, 3123, 3129, 3136, 3146, 3150, 3183, 3234, 3316, 3606
Zero-point energy: 985.1 kJ/mol
Entropy at 298.15 K (vibrations below 60 cm^-1 counted as 60): 658.4 J/(mol K)
Rotational constants (GHz): 0.304, 0.180, 0.127

45
CCO[C@@H]1CCC[C@@H](C(=O)Nc2nc(C(=O)OC)co2)[C@@H]2C[C@H]21 C16H22N2O5
H 1.744 1.168 -3.787
H -1.232 0.297 -0.932
N -2.339 -0.504 1.262
H 2.911 -1.579 -3.086
C 2.357 -0.679 -2.822
N -2.245 1.641 2.376
H -1.070 -4.203 -1.169
C -2.093 -4.142 -0.819
H 1.474 0.999 3.324
C 0.933 0.516 -0.603
O -4.355 -3.354 0.254
C -0.424 1.007 -1.025
H 0.900 -0.472 -0.160
H 4.158 0.990 0.034
H 1.968 -0.195 -4.876
C 2.659 0.656 1.557
C -4.540 -0.772 1.611
H -5.572 -1.054 1.688
C 2.363 0.295 -3.986
H -2.790 -4.163 -1.653
O -4.164 0.425 2.158
H -2.864 2.300 2.822
H 1.331 -0.972 -2.581
O -0.649 3.121 2.868
C -0.909 2.053 2.361
H 3.112 2.362 0.331
H 1.707 2.427 2.347
O -2.185 -2.890 -0.127
C 3.123 1.276 0.222
H 0.625 2.554 0.087
C 0.236 1.549 0.216
H -0.502 1.705 -1.847
O 3.004 -0.177 -1.664
C 2.318 0.897 -1.037
C -3.397 -2.629 0.367
H 3.378 0.628 -4.196
C -3.441 -1.337 1.070
C 0.104 1.172 1.673
H 3.513 0.701 2.235
H 2.443 -0.406 1.426
H -0.216 0.134 1.740
H 2.284 1.761 -1.711
H -2.321 -4.962 -0.143
C -2.833 0.500 1.903
C 1.498 1.357 2.293